Calculated reaction enthalpies from bond strengths (gas phase, 298.15 K, bond dissociation enthalpies in kcal/mol, ±0.6 kcal/mol):

O=C(OCc1ccccc1)c1ccccc1 + C -> CC(=O)OCc1ccccc1 + c1ccccc1: ΔH 5.3 kcal/mol
  broken: C-C in O=C(OCc1ccccc1)c1ccccc1 107.3, C-H in C 104.7
  formed: C-C in CC(=O)OCc1ccccc1 94.1, C-H in c1ccccc1 112.6